**Computed bond strengths (gas phase, 298.15 K, machine-learned potential, ±2 kJ/mol)**

C=CC(OC=N)c1ccc([N+](=O)[O-])cc1:

bond	radicals formed	bond dissociation enthalpy (kJ/mol)
C-H	C=CC(OC=N)c1c[c]c([N+](=O)[O-])cc1 + [H]	482.9
C-H	C=CC(OC=N)c1[c]cc([N+](=O)[O-])cc1 + [H]	477.3
C-H	[CH]=CC(OC=N)c1ccc([N+](=O)[O-])cc1 + [H]	469.0
C-H	C=[C]C(OC=N)c1ccc([N+](=O)[O-])cc1 + [H]	458.6
C-H	C=CC(O[C]=N)c1ccc([N+](=O)[O-])cc1 + [H]	423.6
C-O	C=CC([O])c1ccc([N+](=O)[O-])cc1 + [CH]=N	416.4
N-H	C=CC(OC=[N])c1ccc([N+](=O)[O-])cc1 + [H]	416.0
C-C	C=C[CH]OC=N + O=[N+]([O-])c1cc[c]cc1	365.4
C-C	[CH]=C + N=CO[CH]c1ccc([N+](=O)[O-])cc1	358.0
C-H	C=C[C](OC=N)c1ccc([N+](=O)[O-])cc1 + [H]	344.2
C-N	C=CC(OC=N)c1cc[c]cc1 + O=[N+][O-]	309.4
C-O	C=C[CH]c1ccc([N+](=O)[O-])cc1 + N=C[O]	247.4

C=CC(OC=N)c1ccccc1:

bond	radicals formed	bond dissociation enthalpy (kJ/mol)
C-H	C=CC(OC=N)c1[c]cccc1 + [H]	474.0
C-H	C=CC(OC=N)c1cc[c]cc1 + [H]	471.6
C-H	C=CC(OC=N)c1c[c]ccc1 + [H]	470.9
C-H	[CH]=CC(OC=N)c1ccccc1 + [H]	468.0
C-H	C=[C]C(OC=N)c1ccccc1 + [H]	457.5
C-H	C=CC(O[C]=N)c1ccccc1 + [H]	421.4
C-O	C=CC([O])c1ccccc1 + [CH]=N	414.4
N-H	C=CC(OC=[N])c1ccccc1 + [H]	413.2
C-C	[CH]=C + N=CO[CH]c1ccccc1	363.4
C-C	C=C[CH]OC=N + [c]1ccccc1	361.0
C-H	C=C[C](OC=N)c1ccccc1 + [H]	345.1
C-O	C=C[CH]c1ccccc1 + N=C[O]	249.4

C=CC(S)OC=N:

bond	radicals formed	bond dissociation enthalpy (kJ/mol)
C-H	[CH]=CC(S)OC=N + [H]	469.3
C-H	C=[C]C(S)OC=N + [H]	460.5
C-H	C=CC(S)O[C]=N + [H]	425.4
N-H	C=CC(S)OC=[N] + [H]	416.6
C-C	[CH]=C + N=CO[CH]S	408.7
C-O	C=CC([O])S + [CH]=N	400.4
S-H	C=CC([S])OC=N + [H]	366.8
C-H	C=C[C](S)OC=N + [H]	352.6
C-O	C=C[CH]S + N=C[O]	269.7
C-S	C=C[CH]OC=N + [SH]	248.9

C=CC([SiH3])OC=N:

bond	radicals formed	bond dissociation enthalpy (kJ/mol)
C-H	[CH]=CC([SiH3])OC=N + [H]	467.4
C-H	C=[C]C([SiH3])OC=N + [H]	452.3
C-H	C=CC([SiH3])O[C]=N + [H]	423.1
N-H	C=CC([SiH3])OC=[N] + [H]	416.3
C-C	[CH]=C + N=CO[CH][SiH3]	385.0
Si-H	C=CC([SiH2])OC=N + [H]	381.0
C-O	C=CC([O])[SiH3] + [CH]=N	368.4
C-H	C=C[C]([SiH3])OC=N + [H]	335.6
C-Si	C=C[CH]OC=N + [SiH3]	274.6
C-O	C=C[CH][SiH3] + N=C[O]	259.1

C=CCC(C=C)OC=N:

bond	radicals formed	bond dissociation enthalpy (kJ/mol)
C-H	[CH]=CC(CC=C)OC=N + [H]	466.9
C-H	[CH]=CCC(C=C)OC=N + [H]	465.9
C-H	C=[C]C(CC=C)OC=N + [H]	458.1
C-H	C=[C]CC(C=C)OC=N + [H]	452.4
C-C	[CH]=C + [CH2]C(C=C)OC=N	424.6
C-H	C=CCC(C=C)O[C]=N + [H]	421.1
C-C	C=CC[CH]OC=N + [CH]=C	413.8
N-H	C=CCC(C=C)OC=[N] + [H]	413.5
C-O	C=CCC([O])C=C + [CH]=N	412.6
C-H	C=C[CH]C(C=C)OC=N + [H]	363.5
C-H	C=CC[C](C=C)OC=N + [H]	354.0
C-O	C=C[CH]CC=C + N=C[O]	284.4
C-C	[CH2]C=C + C=C[CH]OC=N	248.6

C=CCOC=N:

bond	radicals formed	bond dissociation enthalpy (kJ/mol)
C-H	[CH]=CCOC=N + [H]	466.8
C-H	C=[C]COC=N + [H]	458.1
C-H	C=CCO[C]=N + [H]	423.3
C-C	[CH]=C + [CH2]OC=N	415.2
N-H	C=CCOC=[N] + [H]	414.2
C-O	C=CC[O] + [CH]=N	412.6
C-H	C=C[CH]OC=N + [H]	348.6
C-O	[CH2]C=C + N=C[O]	278.0

C#CC(C=C)OCC=CC=C:

bond	radicals formed	bond dissociation enthalpy (kJ/mol)
C-H	[C]#CC(C=C)OCC=CC=C + [H]	556.9
C-C	[CH]=CCOC(C#C)C=C + [CH]=C	485.0
C-H	[CH]=CC(C#C)OCC=CC=C + [H]	471.1
C-H	[CH]=CC=CCOC(C#C)C=C + [H]	467.7
C-H	C#CC([C]=C)OCC=CC=C + [H]	461.0
C-H	C#CC(C=C)OC[C]=CC=C + [H]	460.0
C-C	[C]#C + C=C[CH]OCC=CC=C	432.9
C-H	C#CC(C=C)OCC=C[C]=C + [H]	425.8
C-H	C#CC(C=C)OCC=[C]C=C + [H]	425.2
C-C	C#CC(C=C)O[CH2] + [CH]=CC=C	415.3
C-C	C#C[CH]OCC=CC=C + [CH]=C	359.3
C-H	C#CC(C=C)O[CH]C=CC=C + [H]	318.7
C-H	C#C[C](C=C)OCC=CC=C + [H]	307.8
C-O	C#CC([O])C=C + [CH2]C=CC=C	279.9
C-O	C#C[CH]C=C + C=CC=CC[O]	262.1

C#CC(C=C)OCC=CNC(C)=O:

bond	radicals formed	bond dissociation enthalpy (kJ/mol)
C-H	[C]#CC(C=C)OCC=CNC(C)=O + [H]	558.5
C-H	C#CC(C=C)OCC=[C]NC(C)=O + [H]	474.3
C-N	[CH]=CCOC(C#C)C=C + CC([NH])=O	472.9
C-H	C#CC(C=C)OC[C]=CNC(C)=O + [H]	469.3
C-H	[CH]=CC(C#C)OCC=CNC(C)=O + [H]	468.0
C-H	C#CC([C]=C)OCC=CNC(C)=O + [H]	464.9
C-C	[C]#C + C=C[CH]OCC=CNC(C)=O	449.4
C-C	C#CC(C=C)O[CH2] + [CH]=CNC(C)=O	429.2
C-H	C#CC(C=C)OCC=CNC([CH2])=O + [H]	412.4
N-H	C#CC(C=C)OCC=C[N]C(C)=O + [H]	408.1
C-C	C#CC(C=C)OCC=CN[C]=O + [CH3]	376.3
C-C	C#C[CH]OCC=CNC(C)=O + [CH]=C	363.3
C-N	C#CC(C=C)OCC=C[NH] + C[C]=O	356.1
C-H	C#CC(C=C)O[CH]C=CNC(C)=O + [H]	336.2
C-H	C#C[C](C=C)OCC=CNC(C)=O + [H]	317.1
C-O	C#CC([O])C=C + [CH2]C=CNC(C)=O	305.4
C-O	C#C[CH]C=C + CC(=O)NC=CC[O]	261.4